**Conformers of CONC(=O)N[Si](C)(C)C, calculated (isolated molecules, atoms numbered as in the SMILES, hydrogens last, from a machine-learned potential, ±0.1 kcal/mol)**

conformer: shape, energy above the lowest (kcal/mol)
1: C1-O2-N3-C4 125°; O2-N3-C4-O5 162°; N3-C4-N6-Si7 -176°; C4-N6-Si7-C8 -61°, 0.00
2: C1-O2-N3-C4 -76°; O2-N3-C4-O5 157°; N3-C4-N6-Si7 -175°; C4-N6-Si7-C8 61°, 1.48
3: C1-O2-N3-C4 -95°; O2-N3-C4-O5 21°; N3-C4-N6-Si7 -175°; C4-N6-Si7-C8 60°, 3.81
4: C1-O2-N3-C4 156°; O2-N3-C4-O5 155°; N3-C4-N6-Si7 -1°; C4-N6-Si7-C8 75°, 5.36
5: C1-O2-N3-C4 92°; O2-N3-C4-O5 -16°; N3-C4-N6-Si7 21°; C4-N6-Si7-C8 56°, 5.82